## Computed reaction energies (isolated molecules, 298.15 K, ±3 kJ/mol)

reaction	ΔH (kJ/mol)	ΔG (kJ/mol)
CN(C)C1CCN([N+](=O)[O-])C(=O)C1 + chlorine (ClCl) -> CN(CCl)C1CCN([N+](=O)[O-])C(=O)C1 + hydrogen chloride (Cl)	-138.2	-136.6
CN(C)C1CCN([N+](=O)[O-])C(=O)C1 + chlorine (ClCl) -> CN(C)C1CC(=O)N([N+](=O)[O-])CC1Cl + hydrogen chloride (Cl)	-117.9	-115.0